Computed geometry (isolated molecules, Å, at the energy minimum)

21
C8H11NO
H 1.004 4.425 -1.186
H 0.050 4.416 -2.678
N 0.465 1.943 -0.988
C -1.143 -4.079 2.878
H -0.793 -1.433 2.509
H -0.244 0.621 1.214
H 0.318 2.548 -0.200
C -0.075 0.004 0.337
C -0.252 -1.421 0.475
O 1.022 1.832 -3.183
C 0.285 0.575 -0.824
H -1.256 -5.151 2.926
H -0.601 -4.052 0.851
H 1.802 4.293 -2.769
C 0.931 4.006 -2.187
C -0.783 -3.463 1.744
C -0.615 -2.031 1.621
H 0.465 0.008 -1.725
H -1.331 -3.515 3.783
C 0.826 2.503 -2.190
H -0.076 -2.026 -0.408

Structure: C=C/C=C/C=C/NC(C)=O